Conformers, calculated (gas phase, atoms numbered as in the SMILES, hydrogens last, from a machine-learned potential, ±0.004 eV)

**CC(=O)[C@@H](C)O[C@H]1CCCO1**

{"conformer": "1", "shape": "C1-C2-C4-C5 99°; C2-C4-O6-C7 78°; C4-O6-C7-C8 -164°", "energy_above_the_lowest_ev": 0.000}
{"conformer": "2", "shape": "C1-C2-C4-C5 102°; C2-C4-O6-C7 80°; C4-O6-C7-C8 -174°", "energy_above_the_lowest_ev": 0.036}
{"conformer": "3", "shape": "C1-C2-C4-C5 -161°; C2-C4-O6-C7 139°; C4-O6-C7-C8 177°", "energy_above_the_lowest_ev": 0.040}
{"conformer": "4", "shape": "C1-C2-C4-C5 -87°; C2-C4-O6-C7 85°; C4-O6-C7-C8 172°", "energy_above_the_lowest_ev": 0.045}
{"conformer": "5", "shape": "C1-C2-C4-C5 -90°; C2-C4-O6-C7 75°; C4-O6-C7-C8 94°", "energy_above_the_lowest_ev": 0.141}

**FCCOCOCS**

{"conformer": "1", "shape": "F1-C2-C3-O4 69°; C2-C3-O4-C5 -96°; C3-O4-C5-O6 -70°; O4-C5-O6-C7 -65°; C5-O6-C7-S8 -71°", "energy_above_the_lowest_ev": 0.000}
{"conformer": "2", "shape": "F1-C2-C3-O4 69°; C2-C3-O4-C5 -174°; C3-O4-C5-O6 -68°; O4-C5-O6-C7 -60°; C5-O6-C7-S8 -64°", "energy_above_the_lowest_ev": 0.013}
{"conformer": "3", "shape": "F1-C2-C3-O4 -179°; C2-C3-O4-C5 94°; C3-O4-C5-O6 71°; O4-C5-O6-C7 65°; C5-O6-C7-S8 70°", "energy_above_the_lowest_ev": 0.054}
{"conformer": "4", "shape": "F1-C2-C3-O4 -70°; C2-C3-O4-C5 173°; C3-O4-C5-O6 67°; O4-C5-O6-C7 69°; C5-O6-C7-S8 -174°", "energy_above_the_lowest_ev": 0.078}
{"conformer": "5", "shape": "F1-C2-C3-O4 -72°; C2-C3-O4-C5 171°; C3-O4-C5-O6 -66°; O4-C5-O6-C7 -64°; C5-O6-C7-S8 -172°", "energy_above_the_lowest_ev": 0.081}

**COC(=O)[SiH2]OCCC#N**

{"conformer": "1", "shape": "C1-O2-C3-O4 0°; O2-C3-Si5-O6 171°; C3-Si5-O6-C7 62°; Si5-O6-C7-C8 -117°; O6-C7-C8-C9 -176°", "energy_above_the_lowest_ev": 0.000}
{"conformer": "2", "shape": "C1-O2-C3-O4 0°; O2-C3-Si5-O6 165°; C3-Si5-O6-C7 60°; Si5-O6-C7-C8 -115°; O6-C7-C8-C9 -61°", "energy_above_the_lowest_ev": 0.020}
{"conformer": "3", "shape": "C1-O2-C3-O4 1°; O2-C3-Si5-O6 -165°; C3-Si5-O6-C7 -63°; Si5-O6-C7-C8 -156°; O6-C7-C8-C9 64°", "energy_above_the_lowest_ev": 0.030}
{"conformer": "4", "shape": "C1-O2-C3-O4 0°; O2-C3-Si5-O6 167°; C3-Si5-O6-C7 62°; Si5-O6-C7-C8 -178°; O6-C7-C8-C9 -179°", "energy_above_the_lowest_ev": 0.035}
{"conformer": "5", "shape": "C1-O2-C3-O4 0°; O2-C3-Si5-O6 -7°; C3-Si5-O6-C7 65°; Si5-O6-C7-C8 -180°; O6-C7-C8-C9 180°", "energy_above_the_lowest_ev": 0.051}